Isomers, computed (isolated molecules, 298.15 K, ±1.1 kJ/mol)

C8H10O2:

isomer: relative enthalpy (kJ/mol)
CC(=O)CC#CCC(C)=O: 154.3
OCc1ccc(CO)cc1: 26.9
COOc1cccc(C)c1: 269.5
CC#CCC(=O)CC(C)=O: 151.3
OCCc1ccc(O)cc1: 0.0
C#C[C@@H](O)/C=C/C(=O)CC: 240.1

C12H13F2NS:

C=C[C@@H](S/C=C/C(F)F)c1ccc(N)cc1: 0.0
C=C[C@@H](S/C=C\C(F)F)c1ccc(N)cc1: 4.2

C8H13F3O2:

CO[C@@H]1C[C@H](C(F)(F)F)CCCO1: 0.0
CO[C@@H]1C[C@@H](C(F)(F)F)CCCO1: 9.7